## Calculated geometry (isolated molecules, Å, at the energy minimum)

44
C17H24N2S
C -1.546 -3.476 1.674
H -2.399 -3.571 2.347
H -4.447 -1.169 -1.132
C 0.947 2.586 -0.595
H 0.915 0.916 -2.874
H 1.997 3.238 -2.427
H -2.677 0.381 -1.905
H 4.198 2.991 -0.787
C -1.011 1.993 0.629
C -1.830 -2.380 0.673
H 2.487 1.654 -1.796
N 2.766 2.927 0.808
H 1.823 -2.864 1.999
H -1.466 -4.427 1.139
H -0.791 0.547 -3.141
C 0.865 -2.924 1.482
C 0.588 -1.608 0.767
C 1.610 2.063 0.662
C -2.443 -0.398 -1.191
S 0.298 2.110 1.918
H -0.393 -2.398 3.139
N -0.116 0.403 -1.118
C -1.148 -0.510 -0.693
C -0.261 -3.240 2.454
H 0.747 -0.778 1.463
C 3.178 3.310 -0.573
H -0.026 -4.117 3.058
C -3.437 -1.264 -0.756
H 0.654 3.620 -0.374
H 0.944 -3.736 0.753
C -0.822 -1.510 0.235
C -3.126 -2.245 0.173
H 0.357 -0.757 -2.790
C 0.099 0.274 -2.558
H 1.883 1.014 0.517
C -0.354 1.808 -0.756
H 3.142 4.396 -0.669
H -3.897 -2.919 0.526
H -1.006 2.285 -1.503
H 1.289 -1.454 -0.052
H -1.567 2.929 0.629
C 2.154 2.655 -1.521
H -1.695 1.188 0.878
H 3.518 2.456 1.289
SMILES: CN(c1cccc2c1CCCC2)[C@H]1CS[C@@H]2NCC[C@H]21

44
C17H24N2S
H 1.908 -2.510 -1.336
H -3.581 0.714 1.149
H 3.274 -2.736 2.015
H 3.241 0.660 2.107
H 3.169 0.506 -1.064
H -2.054 3.232 0.376
H -1.069 0.502 1.272
H 2.548 -0.601 -2.294
H -1.567 -0.379 -4.536
H 0.158 -2.597 -1.055
C -3.668 1.506 -0.853
H 1.498 0.739 1.906
C 2.332 0.062 2.089
H -2.065 2.562 2.001
C -1.473 -0.053 -3.509
C -2.453 0.889 -1.511
C 2.370 -1.024 1.002
S 1.381 -3.557 0.777
H 0.601 -0.573 -3.382
C -2.567 0.458 -2.834
C -2.159 2.305 0.945
H -3.844 2.484 -1.309
C -0.118 0.246 -1.531
C -1.059 1.329 0.554
C 1.161 -1.011 0.066
H -0.072 1.787 0.632
C 2.281 -2.348 1.789
N 1.129 0.132 -0.846
H 2.148 1.120 -2.358
H 3.288 -1.002 0.415
H 1.476 -0.230 4.113
H 3.103 -0.863 3.902
H -4.327 2.301 1.035
H 0.617 -1.986 2.876
C -3.516 1.685 0.649
C 2.140 -0.724 3.408
C -0.249 -0.161 -2.857
C 2.307 0.280 -1.687
H -4.544 0.897 -1.085
H -3.524 0.539 -3.334
C 1.120 -2.392 -0.591
H 0.267 -0.938 0.689
N 1.614 -2.046 3.053
C -1.224 0.796 -0.849
SMILES: CN(c1cccc2c1CCCC2)[C@H]1CS[C@@H]2NCC[C@@H]21

24
C9H10N4O
H 0.648 2.668 -3.104
C 0.833 0.318 3.656
N -0.189 -0.202 1.447
H 1.769 0.809 3.462
N 0.179 0.950 -0.518
H 0.375 1.823 1.340
C 0.123 0.521 -2.667
N -0.047 -0.059 -3.918
H 0.708 -1.995 -3.445
C 0.128 0.878 0.861
H -0.201 -1.847 -4.965
C -1.091 -0.819 3.711
C -0.640 -0.611 4.970
H -1.053 -1.812 -3.425
C 0.445 1.881 -2.398
H -0.286 -1.045 -1.103
C -0.141 -1.505 -3.936
O 0.534 0.071 4.961
C -0.038 -0.053 -1.429
H -1.021 -0.875 5.939
H 0.600 0.304 -4.598
C -0.131 -0.198 2.845
N 0.482 2.130 -1.103
H -1.988 -1.331 3.416
SMILES: CNc1cnn(/C=N/c2ccoc2)c1

24
C9H10N4O
H 1.772 2.113 2.219
C 0.026 2.828 -0.905
C -0.460 -1.505 2.172
H -1.247 -0.947 2.648
H -0.333 -0.704 -2.819
H 2.536 -2.263 1.019
N 0.684 1.496 0.614
H -1.869 -0.321 -3.628
C 1.336 1.210 1.811
C -0.407 1.532 -1.298
C 0.035 0.696 -0.305
C 0.897 -1.083 1.970
N 0.685 2.800 0.235
C 1.525 -2.114 1.348
H -1.346 -3.457 1.557
O 0.650 -3.139 1.130
H -0.124 3.764 -1.418
N 1.475 0.111 2.427
N -1.170 1.215 -2.415
C -1.299 -0.199 -2.711
C -0.543 -2.749 1.641
H -1.848 -0.685 -1.904
H -0.917 1.764 -3.219
H -0.057 -0.363 -0.170
SMILES: CNc1cnn(/C=N\c2ccoc2)c1

42
C17H19N3OS2
C 0.036 0.203 2.100
N -1.974 1.268 -1.539
H 1.496 -1.283 1.605
S 0.283 -0.900 -3.243
S 0.976 -4.444 -0.967
C 0.709 -2.117 -2.042
H -0.753 -0.306 -2.622
H -0.835 0.219 4.087
C 0.081 -0.099 3.595
C 1.374 -0.201 1.483
C 2.309 -0.653 -0.643
H -0.729 -0.440 1.663
C -0.313 1.639 1.776
H -0.090 -5.344 -4.145
H 0.538 2.445 3.556
H -1.573 -5.592 -3.476
C -1.936 3.598 -0.967
O 1.412 0.151 0.117
N -0.646 -5.232 -3.303
C -1.284 3.321 0.258
C -2.249 2.572 -1.813
H 0.921 0.397 4.082
H -1.145 5.370 0.928
N -0.767 -3.864 -2.958
H 3.241 -0.808 -0.091
C -0.913 4.340 1.165
C -0.987 1.970 0.561
C -1.376 0.999 -0.401
H 0.021 4.785 3.024
H 2.622 -3.320 0.450
H 2.192 0.302 2.015
H 2.524 -0.082 -1.544
C 0.031 2.664 2.627
C 1.686 -1.965 -0.999
C -0.266 4.011 2.325
H -2.175 4.620 -1.230
C 1.919 -3.139 -0.347
H -1.153 -0.044 -0.228
H -0.907 -3.223 -3.731
H -2.739 2.758 -2.759
H 0.200 -1.171 3.752
C 0.237 -3.404 -2.124
SMILES: C[C@H](COCc1csc(NN)c1S)c1cccc2ccncc12

20
C5H8F3NO3
H -3.644 -2.434 -1.275
C 0.220 -0.454 -0.853
H -0.937 -1.509 0.649
H 3.012 1.034 0.133
C 1.145 0.250 0.112
H 0.034 0.204 -1.703
C -1.094 -0.860 -0.215
N 2.389 0.548 -0.493
H 0.742 -1.329 -1.237
O -3.131 -1.984 -0.593
O 0.409 1.459 0.543
F 0.125 0.933 2.685
F 1.907 1.979 2.111
C 0.605 1.827 1.806
H 1.314 -0.349 1.006
F -0.003 2.980 2.023
O -1.739 -1.806 -2.338
H 2.272 1.091 -1.336
H -1.642 0.007 0.154
C -1.984 -1.589 -1.180
SMILES: N[C@H](CCC(=O)O)OC(F)(F)F